# Heats of reaction (computed, isolated molecules, 298.15 K, machine-learned potential, ±3 kJ/mol)

reaction	ΔH (kJ/mol)
N#CC1CCN(Br)C1 + O → NC(=O)C1CCN(Br)C1	-81
N#CC1CCN(Br)C1 + ClCl → N#CC1CN(Br)CC1Cl + Cl	-111
N#CC1CCN(Br)C1 + ClCl → N#CC1CCN(Br)C1Cl + Cl	-128
N#CC1CCN(Br)C1 + C → C#N + CC1CCN(Br)C1	35
CN(C)COC(=O)O + CO → COC(=O)OCN(C)C + O	-19
CN(C)COC(=O)O + ClCl → CN(C)C(Cl)OC(=O)O + Cl	-130
CN(C)COC(=O)O + CN → CNC(=O)OCN(C)C + O	-37
CN(C)COC(=O)O + ClCl → CN(CCl)COC(=O)O + Cl	-130
CN(C)COC(=O)O + O → CN(C)CO + O=C(O)O	19
C=C(OC)C1(NC)CC1 + [H][H] → C=C(OC)C(C)(C)NC	-153
C=C(OC)C1(NC)CC1 + Cl → CNC1(C(C)(Cl)OC)CC1	-55
C=C(OC)C1(NC)CC1 + Cl → CNC1(C(CCl)OC)CC1	-29
C=C(OC)C1(NC)CC1 + [H][H] → C=C(OC)C(CC)NC	-145
C=C(OC)C1(NC)CC1 + [H][H] → CNC1(C(C)OC)CC1	-97
C=C(OC)C1(NC)CC1 + C → C=COC + CNC1(C)CC1	32
C=C(OC)C1(NC)CC1 + O → CNC1(C(C)(O)OC)CC1	-54
C=C(OC)C1(NC)CC1 + ClCl → C=C(OC)C1(NC)CC1Cl + Cl	-116
CNC1Cc2snnc21 + ClCl → ClCNC1Cc2snnc21 + Cl	-137
CNC1Cc2snnc21 + ClCl → CNC1(Cl)Cc2snnc21 + Cl	-140
N#CCCC(=O)CO + ClCl → N#CCCC(=O)C(O)Cl + Cl	-130
N#CCCC(=O)CO + O → NC(=O)CCC(=O)CO	-84
N#CCCC(=O)CO + [H][H] → N#CCCC(O)CO	-64
N#CCCC(=O)CO + CO → COC(O)(CO)CCC#N	-42
N#CCCC(=O)CO + ClCl → N#CCC(Cl)C(=O)CO + Cl	-103
N#CCCC(=O)CO + C → CC#N + CCC(=O)CO	2
N#CCCC(=O)CO + O → N#CCCC(O)(O)CO	-33
N#CCCC(=O)CO + CN → CN=C(CO)CCC#N + O	-2
NC1CC(=O)N1 + ClCl → NC1(Cl)CC(=O)N1 + Cl	-133
NC1CC(=O)N1 + ClCl → NC1NC(=O)C1Cl + Cl	-113